Reaction enthalpies from bond strengths (calculated, isolated molecules, 298.15 K, bond dissociation enthalpies in kJ/mol, ±2 kJ/mol)

ON=Cn1cnnc1O + ammonia, N -> hydroxylamine, NO + ON=Cn1cnnc1; broken O-C in ON=Cn1cnnc1O 505.3, N-H in ammonia, N 448.6; formed O-N in hydroxylamine, NO 265.9, C-H in ON=Cn1cnnc1 495.9; ΔH 953.9 - 761.8 = 192.1 kJ/mol

ON=Cn1nccn1 + chloromethane, CCl -> methane, C + ON=Cn1ncc(Cl)n1; broken H-C in ON=Cn1nccn1 504.6, C-Cl in chloromethane, CCl 349.7; formed H-C in methane, C 438.0, C-Cl in ON=Cn1ncc(Cl)n1 419.7; ΔH 854.3 - 857.7 = -3.4 kJ/mol